Heats of reaction (computed, gas phase, 298.15 K, ±0.4 to 1.2 kcal/mol):

reaction	ΔH (kcal/mol)	Gibbs energy of reaction (kcal/mol)
C=CC(OC=N)Oc1ccccc1 + O[N+](=O)[O-] (nitric acid) -> C=CC(OC=N)Oc1ccc([N+](=O)[O-])cc1 + O (water)	-31.4	-29.8
C=CC(OC=N)Oc1ccccc1 + C=CC=C (1,3-butadiene) -> N=COC(Oc1ccccc1)C1CC=CCC1	-42.1	-27.0
CCC1CCCC1OC(C)=O + ClCl (chlorine) -> CCC1(Cl)CCCC1OC(C)=O + Cl (hydrogen chloride)	-32.1	-31.6
CCC1CCCC1OC(C)=O + ClCl (chlorine) -> CCC1CCCC1(Cl)OC(C)=O + Cl (hydrogen chloride)	-29.6	-29.0
C#Cc1ccc(P(C)(C)=O)cc1 + O[N+](=O)[O-] (nitric acid) -> C#Cc1ccc(P(C)(C)=O)cc1[N+](=O)[O-] + O (water)	-25.0	-23.4
C#Cc1ccc(P(C)(C)=O)cc1 + C (methane) -> C#C (acetylene) + Cc1ccc(P(C)(C)=O)cc1	7.5	6.9
COP(=O)(O)OCN(C)C + ClCl (chlorine) -> COP(=O)(O)OCN(C)CCl + Cl (hydrogen chloride)	-30.4	-30.7
COP(=O)(O)OCN(C)C + O (water) -> CN(C)COP(=O)(O)O + CO (methanol)	2.8	1.8
C1=CC(c2ccncc2)C=C1 + Cl (hydrogen chloride) -> ClC1CC=CC1c1ccncc1	-11.7	-0.9
C1=CC(c2ccncc2)C=C1 + O (water) -> OC1C=CC(c2ccncc2)C1	-6.5	4.7
ONc1cnc(O)cn1 + ClCl (chlorine) -> ONc1ncc(O)nc1Cl + Cl (hydrogen chloride)	-28.0	-27.4
ONc1cnc(O)cn1 + ClCl (chlorine) -> ONc1cnc(O)c(Cl)n1 + Cl (hydrogen chloride)	-28.6	-28.1
NN=CC1CC1 + ClCl (chlorine) -> NN=CC1(Cl)CC1 + Cl (hydrogen chloride)	-28.5	-28.0
NN=CC1CC1 + [H][H] (hydrogen) -> CCCC=NN	-35.3	-27.8
C=CN(C)c1nn[nH]c1N=Nc1cc(Br)c(F)c(C(C)=O)c1CO + O (water) -> CC(=O)c1c(F)c(Br)cc(N=Nc2[nH]nnc2N(C)CCO)c1CO	-2.3	10.1
C=CN(C)c1nn[nH]c1N=Nc1cc(Br)c(F)c(C(C)=O)c1CO + CN (methylamine) -> C=CN(C)c1nn[nH]c1N=Nc1cc(Br)c(F)c(C(C)=NC)c1CO + O (water)	-3.4	-1.7
CN(CO)C(=O)CCO + ClCl (chlorine) -> O=C(CCO)N(CO)CCl + Cl (hydrogen chloride)	-29.9	-29.1
CN(CO)C(=O)CCO + C (methane) -> CCC(=O)N(C)CO + CO (methanol)	8.2	5.6
COCN=CCC(=O)O + ClCl (chlorine) -> COCN=CC(Cl)C(=O)O + Cl (hydrogen chloride)	-23.0	-23.1
COCN=CCC(=O)O + CN (methylamine) -> CNC(=O)CC=NCOC + O (water)	-5.3	-5.2
ClC1CCCCS1 + OO (hydrogen peroxide) -> O=S1CCCCC1Cl + O (water)	-51.7	-50.3
ClC1CCCCS1 + ClCl (chlorine) -> ClC1CCC(Cl)SC1 + Cl (hydrogen chloride)	-31.5	-30.9
CC(=O)NC(C)CC(N)=O + C (methane) -> CCC(N)=O + CCNC(C)=O	7.8	3.3
CC(=O)NC(C)CC(N)=O + O (water) -> CC(=O)O (acetic acid) + CC(N)CC(N)=O	5.7	4.2